## Isomers, computed (gas phase, 298.15 K, machine-learned potential, ±0.2 kcal/mol)

### C12H23F2N

isomer	ΔH relative to the lowest isomer listed (kcal/mol)
CC(C)(C)[C@H]1CCC[C@@](CN)(C(F)F)C1	0.0
CC(C)(C)[C@H]1CCC[C@](CN)(C(F)F)C1	1.0

### C12H18

isomer	ΔH relative to the lowest isomer listed (kcal/mol)
C=C(C)/C=C/C=C/C=C/C(C)C	0.0
C=C(C)/C=C/C=C/C=C\C(C)C	1.2
C=C(C)/C=C/C=C\C=C\C(C)C	1.4
C=C(C)/C=C/C=C\C=C/C(C)C	2.8

### C4H4ClNO

isomer	ΔH relative to the lowest isomer listed (kcal/mol)
N#C/C=C/[C@H](O)Cl	0.0
N#C/C=C\[C@H](O)Cl	0.3